Computed conformers of O=C[C@H]1CC[C@H](CC(=O)O)C1 (isolated molecules, atoms numbered as in the SMILES, hydrogens last, ±0.1 kcal/mol):

conformer: shape | energy above the lowest (kcal/mol)
- 1: O1-C2-C3-C4 0°; C5-C6-C7-C8 175°; C6-C7-C8-O9 -6°; C7-C8-O10-H21 179° | 0.00
- 2: O1-C2-C3-C4 -123°; C5-C6-C7-C8 68°; C6-C7-C8-O9 5°; C7-C8-O10-H21 -179° | 0.22
- 3: O1-C2-C3-C4 -2°; C5-C6-C7-C8 68°; C6-C7-C8-O9 10°; C7-C8-O10-H21 -178° | 0.50
- 4: O1-C2-C3-C4 -121°; C5-C6-C7-C8 59°; C6-C7-C8-O9 -111°; C7-C8-O10-H21 -179° | 0.83
- 5: O1-C2-C3-C4 1°; C5-C6-C7-C8 -59°; C6-C7-C8-O9 -1°; C7-C8-O10-H21 180° | 0.98